Computed conformers (isolated molecules, atoms numbered as in the SMILES, hydrogens last, ±0.004 eV):

O/C(=C\OC(F)(F)F)CCF

| conformer | shape | relative energy (eV) |
| --- | --- | --- |
| 1 | H12-O1-C2-C3 -1°; C2-C3-O4-C5 128°; C3-O4-C5-F6 -62°; O1-C2-C9-C10 -62°; C2-C9-C10-F11 -66° | 0.000 |
| 2 | H12-O1-C2-C3 2°; C2-C3-O4-C5 -178°; C3-O4-C5-F6 61°; O1-C2-C9-C10 -167°; C2-C9-C10-F11 -66° | 0.057 |
| 3 | H12-O1-C2-C3 0°; C2-C3-O4-C5 -180°; C3-O4-C5-F6 -60°; O1-C2-C9-C10 180°; C2-C9-C10-F11 180° | 0.093 |
| 4 | H12-O1-C2-C3 165°; C2-C3-O4-C5 152°; C3-O4-C5-F6 60°; O1-C2-C9-C10 61°; C2-C9-C10-F11 -65° | 0.111 |
| 5 | H12-O1-C2-C3 1°; C2-C3-O4-C5 -179°; C3-O4-C5-F6 180°; O1-C2-C9-C10 72°; C2-C9-C10-F11 -70° | 0.113 |

O/C(=C\OC(F)(F)F)COC(F)(F)F

| conformer | shape | relative energy (eV) |
| --- | --- | --- |
| 1 | H15-O1-C2-C3 0°; C2-C3-O4-C5 131°; C3-O4-C5-F6 59°; O1-C2-C9-O10 -179°; C2-C9-O10-C11 -179° | 0.000 |
| 2 | H15-O1-C2-C3 0°; C2-C3-O4-C5 -179°; C3-O4-C5-F6 180°; O1-C2-C9-O10 180°; C2-C9-O10-C11 180° | 0.018 |
| 3 | H15-O1-C2-C3 -3°; C2-C3-O4-C5 -180°; C3-O4-C5-F6 180°; O1-C2-C9-O10 -70°; C2-C9-O10-C11 172° | 0.019 |
| 4 | H15-O1-C2-C3 3°; C2-C3-O4-C5 178°; C3-O4-C5-F6 60°; O1-C2-C9-O10 65°; C2-C9-O10-C11 93° | 0.040 |
| 5 | H15-O1-C2-C3 3°; C2-C3-O4-C5 139°; C3-O4-C5-F6 179°; O1-C2-C9-O10 89°; C2-C9-O10-C11 -71° | 0.079 |

O/C(=C\OC(F)(F)F)Cc1ccco1

| conformer | shape | relative energy (eV) |
| --- | --- | --- |
| 1 | H15-O1-C2-C3 0°; C2-C3-O4-C5 -130°; C3-O4-C5-F6 -178°; O1-C2-C9-C10 178°; C2-C9-C10-C11 103° | 0.000 |
| 2 | H15-O1-C2-C3 0°; C2-C3-O4-C5 136°; C3-O4-C5-F6 179°; O1-C2-C9-C10 179°; C2-C9-C10-C11 104° | 0.002 |
| 3 | H15-O1-C2-C3 2°; C2-C3-O4-C5 129°; C3-O4-C5-F6 179°; O1-C2-C9-C10 68°; C2-C9-C10-C11 -108° | 0.023 |
| 4 | H15-O1-C2-C3 1°; C2-C3-O4-C5 -122°; C3-O4-C5-F6 -176°; O1-C2-C9-C10 65°; C2-C9-C10-C11 -110° | 0.026 |
| 5 | H15-O1-C2-C3 0°; C2-C3-O4-C5 -123°; C3-O4-C5-F6 63°; O1-C2-C9-C10 70°; C2-C9-C10-C11 10° | 0.036 |

O/C(=C\Oc1ccccc1)CF

| conformer | shape | relative energy (eV) |
| --- | --- | --- |
| 1 | H13-O1-C2-C3 2°; C2-C3-O4-C5 -143°; C3-O4-C5-C6 24°; O1-C2-C11-F12 70° | 0.000 |
| 2 | H13-O1-C2-C3 -1°; C2-C3-O4-C5 -138°; C3-O4-C5-C6 18°; O1-C2-C11-F12 176° | 0.017 |

O/C(=C\Oc1ccccc1)COC(F)(F)F

| conformer | shape | relative energy (eV) |
| --- | --- | --- |
| 1 | H17-O1-C2-C3 -3°; C2-C3-O4-C5 -142°; C3-O4-C5-C6 -160°; O1-C2-C11-O12 -70°; C2-C11-O12-C13 178° | 0.000 |
| 2 | H17-O1-C2-C3 2°; C2-C3-O4-C5 -135°; C3-O4-C5-C6 -159°; O1-C2-C11-O12 68°; C2-C11-O12-C13 95° | 0.001 |
| 3 | H17-O1-C2-C3 3°; C2-C3-O4-C5 145°; C3-O4-C5-C6 156°; O1-C2-C11-O12 64°; C2-C11-O12-C13 75° | 0.021 |

O/C(=C/S)CCF

| conformer | shape | relative energy (eV) |
| --- | --- | --- |
| 1 | H8-O1-C2-C3 165°; C2-C3-S4-H10 -113°; O1-C2-C5-C6 62°; C2-C5-C6-F7 -65° | 0.000 |
| 2 | H8-O1-C2-C3 2°; C2-C3-S4-H10 74°; O1-C2-C5-C6 74°; C2-C5-C6-F7 65° | 0.025 |
| 3 | H8-O1-C2-C3 2°; C2-C3-S4-H10 -117°; O1-C2-C5-C6 81°; C2-C5-C6-F7 -176° | 0.033 |
| 4 | H8-O1-C2-C3 1°; C2-C3-S4-H10 109°; O1-C2-C5-C6 72°; C2-C5-C6-F7 -177° | 0.044 |